Calculated geometry of CC(=O)O[C@H](CN(C)C)B(O)O, C6H14BNO4 (gas phase, Å, at the energy minimum):

Rotational constants (GHz): 1.129, 0.652, 0.467

26
C6H14BNO4
O 2.264 0.359 1.674
H 0.265 1.346 -0.302
C 1.695 -2.474 -0.674
H 2.621 -0.607 -2.278
H 0.911 -0.907 -2.660
H -3.485 2.512 1.125
C -2.189 1.305 -0.041
H -3.850 0.794 1.199
H -4.256 1.728 -0.267
H -0.090 -1.494 0.726
O -1.885 1.415 -1.200
C 1.600 -0.454 -1.935
H 1.645 -2.902 0.325
H -0.314 1.778 2.767
C -3.541 1.598 0.537
O -1.328 0.912 0.923
O 0.609 1.529 2.839
C 0.102 -0.781 -0.077
H 1.405 0.615 -1.905
N 1.442 -1.041 -0.609
H -0.666 -0.924 -0.848
H 2.349 -0.157 0.850
H 2.693 -2.647 -1.075
C 0.027 0.636 0.492
B 1.009 0.852 1.731
H 0.969 -2.990 -1.317